Calculated bonds broken and formed (gas phase, 298.15 K, bond dissociation enthalpies in kcal/mol, machine-learned potential, ±0.5 kcal/mol)

CCc1ccc2ccoc2c1 + Br -> Brc1ccc2ccoc2c1 + CC: ΔH 6.6 kcal/mol
  broken: C-C in CCc1ccc2ccoc2c1 102.4, Br-H in Br 87.2
  formed: C-Br in Brc1ccc2ccoc2c1 82.0, C-H in CC 101.0